# Conformers, calculated (isolated molecules, atoms numbered as in the SMILES, hydrogens last, ±0.4 kJ/mol)

## CC(=O)O/N=C\O

| conformer | shape | ΔE (kJ/mol) |
| --- | --- | --- |
| 1 | C1-C2-O4-N5 1°; C2-O4-N5-C6 179°; N5-C6-O7-H12 0° | 0.0 |
| 2 | C1-C2-O4-N5 -180°; C2-O4-N5-C6 180°; N5-C6-O7-H12 0° | 5.1 |
| 3 | C1-C2-O4-N5 -180°; C2-O4-N5-C6 -179°; N5-C6-O7-H12 179° | 25.5 |
| 4 | C1-C2-O4-N5 1°; C2-O4-N5-C6 180°; N5-C6-O7-H12 -180° | 27.2 |

## O=C(NC(F)(F)[C@]1(Cc2ccncc2)CCCNC1)c1conn1

| conformer | shape | ΔE (kJ/mol) |
| --- | --- | --- |
| 1 | O1-C2-N3-C4 2°; C2-N3-C4-F5 58°; N3-C4-C7-C8 65°; C4-C7-C8-C9 179°; C7-C8-C9-C10 89°; C4 on C7 axial; C8 on C7 equatorial | 0.0 |
| 2 | O1-C2-N3-C4 -13°; C2-N3-C4-F5 -31°; N3-C4-C7-C8 -63°; C4-C7-C8-C9 -87°; C7-C8-C9-C10 -93°; C4 on C7 axial; C8 on C7 equatorial | 6.1 |
| 3 | O1-C2-N3-C4 -9°; C2-N3-C4-F5 -36°; N3-C4-C7-C8 64°; C4-C7-C8-C9 -170°; C7-C8-C9-C10 -90° | 12.7 |
| 4 | O1-C2-N3-C4 11°; C2-N3-C4-F5 149°; N3-C4-C7-C8 58°; C4-C7-C8-C9 170°; C7-C8-C9-C10 91° | 12.9 |
| 5 | O1-C2-N3-C4 -3°; C2-N3-C4-F5 -44°; N3-C4-C7-C8 60°; C4-C7-C8-C9 -61°; C7-C8-C9-C10 -68° | 13.7 |

## C=CC[C@H](CCSC)Cc1ccccc1

| conformer | shape | ΔE (kJ/mol) |
| --- | --- | --- |
| 1 | C1-C2-C3-C4 -119°; C2-C3-C4-C5 57°; C3-C4-C5-C6 60°; C4-C5-C6-S7 174°; C5-C6-S7-C8 70° | 0.0 |
| 2 | C1-C2-C3-C4 -120°; C2-C3-C4-C5 58°; C3-C4-C5-C6 61°; C4-C5-C6-S7 175°; C5-C6-S7-C8 -70° | 0.5 |
| 3 | C1-C2-C3-C4 -121°; C2-C3-C4-C5 55°; C3-C4-C5-C6 59°; C4-C5-C6-S7 176°; C5-C6-S7-C8 70° | 1.3 |
| 4 | C1-C2-C3-C4 111°; C2-C3-C4-C5 -169°; C3-C4-C5-C6 -63°; C4-C5-C6-S7 -179°; C5-C6-S7-C8 71° | 2.0 |
| 5 | C1-C2-C3-C4 109°; C2-C3-C4-C5 -173°; C3-C4-C5-C6 68°; C4-C5-C6-S7 176°; C5-C6-S7-C8 -69° | 2.1 |